**Reaction energies (computed, isolated molecules, 298.15 K, ±0.7 kcal/mol)**

reaction                                                                                 reaction enthalpy (kcal/mol)  Gibbs energy of reaction (kcal/mol)
N#Cc1cccc(N)n1 + O[N+](=O)[O-] (nitric acid) = N#Cc1ccc([N+](=O)[O-])c(N)n1 + O (water)  -29.0                         -27.7
N#Cc1cccc(N)n1 + O[N+](=O)[O-] (nitric acid) = N#Cc1nc(N)ccc1[N+](=O)[O-] + O (water)    -23.6                         -22.4